Deprotonation enthalpies, calculated (gas phase, 298.15 K, ±0.03 eV):

CC(=O)Nc1nccc(C(=O)OCF)n1:

ion formed: atom | deprotonation enthalpy (eV)
- CC(=O)[N-]c1nccc(C(=O)OCF)n1: N | 14.840
- [CH2-]C(=O)Nc1nccc(C(=O)OCF)n1: C | 15.681

CC(=O)Nc1nccc(C=CBr)n1:

- CC(=O)[N-]c1nccc(C=CBr)n1: N | 15.113
- [CH2-]C(=O)Nc1nccc(C=CBr)n1: C | 15.726